**Bond strengths (computed, isolated molecules, 298.15 K, machine-learned potential, ±2 kJ/mol)**

**OC1(Cl)CC(OC(F)(F)F)CCc2ccccc21**

{"bond": "C-O", "radicals_formed": "[OH] + FC(F)(F)OC1CCc2ccccc2[C](Cl)C1", "bond_dissociation_enthalpy_kj_per_mol": 366}
{"bond": "C-Cl", "radicals_formed": "O[C]1CC(OC(F)(F)F)CCc2ccccc21 + [Cl]", "bond_dissociation_enthalpy_kj_per_mol": 313}
{"bond": "C-O", "radicals_formed": "OC1(Cl)C[CH]CCc2ccccc21 + [O]C(F)(F)F", "bond_dissociation_enthalpy_kj_per_mol": 416}
{"bond": "C-O", "radicals_formed": "[O]C1CCc2ccccc2C(O)(Cl)C1 + F[C](F)F", "bond_dissociation_enthalpy_kj_per_mol": 441}
{"bond": "C-F", "radicals_formed": "OC1(Cl)CC(O[C](F)F)CCc2ccccc21 + [F]", "bond_dissociation_enthalpy_kj_per_mol": 537}
{"bond": "O-H", "radicals_formed": "[O]C1(Cl)CC(OC(F)(F)F)CCc2ccccc21 + [H]", "bond_dissociation_enthalpy_kj_per_mol": 449}
{"bond": "C-H", "radicals_formed": "OC1(Cl)[CH]C(OC(F)(F)F)CCc2ccccc21 + [H]", "bond_dissociation_enthalpy_kj_per_mol": 418}
{"bond": "C-H", "radicals_formed": "OC1(Cl)C[C](OC(F)(F)F)CCc2ccccc21 + [H]", "bond_dissociation_enthalpy_kj_per_mol": 417}
{"bond": "C-H", "radicals_formed": "OC1(Cl)CC(OC(F)(F)F)[CH]Cc2ccccc21 + [H]", "bond_dissociation_enthalpy_kj_per_mol": 420}
{"bond": "C-H", "radicals_formed": "OC1(Cl)CC(OC(F)(F)F)C[CH]c2ccccc21 + [H]", "bond_dissociation_enthalpy_kj_per_mol": 383}
{"bond": "C-H", "radicals_formed": "OC1(Cl)CC(OC(F)(F)F)CCc2[c]cccc21 + [H]", "bond_dissociation_enthalpy_kj_per_mol": 471}
{"bond": "C-H", "radicals_formed": "OC1(Cl)CC(OC(F)(F)F)CCc2c[c]ccc21 + [H]", "bond_dissociation_enthalpy_kj_per_mol": 473}
{"bond": "C-H", "radicals_formed": "OC1(Cl)CC(OC(F)(F)F)CCc2cc[c]cc21 + [H]", "bond_dissociation_enthalpy_kj_per_mol": 473}
{"bond": "C-H", "radicals_formed": "OC1(Cl)CC(OC(F)(F)F)CCc2ccc[c]c21 + [H]", "bond_dissociation_enthalpy_kj_per_mol": 471}

**OC1(Sc2ccccc2)CCC(F)C1**

{"bond": "C-O", "radicals_formed": "[OH] + FC1CC[C](Sc2ccccc2)C1", "bond_dissociation_enthalpy_kj_per_mol": 376}
{"bond": "C-S", "radicals_formed": "O[C]1CCC(F)C1 + [S]c1ccccc1", "bond_dissociation_enthalpy_kj_per_mol": 270}
{"bond": "C-S", "radicals_formed": "OC1([S])CCC(F)C1 + [c]1ccccc1", "bond_dissociation_enthalpy_kj_per_mol": 369}
{"bond": "C-F", "radicals_formed": "OC1(Sc2ccccc2)C[CH]CC1 + [F]", "bond_dissociation_enthalpy_kj_per_mol": 470}
{"bond": "O-H", "radicals_formed": "[O]C1(Sc2ccccc2)CCC(F)C1 + [H]", "bond_dissociation_enthalpy_kj_per_mol": 427}
{"bond": "C-H", "radicals_formed": "OC1(Sc2[c]cccc2)CCC(F)C1 + [H]", "bond_dissociation_enthalpy_kj_per_mol": 474}
{"bond": "C-H", "radicals_formed": "OC1(Sc2c[c]ccc2)CCC(F)C1 + [H]", "bond_dissociation_enthalpy_kj_per_mol": 471}
{"bond": "C-H", "radicals_formed": "OC1(Sc2cc[c]cc2)CCC(F)C1 + [H]", "bond_dissociation_enthalpy_kj_per_mol": 473}
{"bond": "C-H", "radicals_formed": "OC1(Sc2ccccc2)[CH]CC(F)C1 + [H]", "bond_dissociation_enthalpy_kj_per_mol": 410}
{"bond": "C-H", "radicals_formed": "OC1(Sc2ccccc2)C[CH]C(F)C1 + [H]", "bond_dissociation_enthalpy_kj_per_mol": 412}
{"bond": "C-H", "radicals_formed": "OC1(Sc2ccccc2)CC[C](F)C1 + [H]", "bond_dissociation_enthalpy_kj_per_mol": 414}
{"bond": "C-H", "radicals_formed": "OC1(Sc2ccccc2)[CH]C(F)CC1 + [H]", "bond_dissociation_enthalpy_kj_per_mol": 410}

**OC1CC(C(F)(F)F)C1**

{"bond": "C-O", "radicals_formed": "[OH] + FC(F)(F)C1C[CH]C1", "bond_dissociation_enthalpy_kj_per_mol": 408}
{"bond": "C-C", "radicals_formed": "OC1C[CH]C1 + F[C](F)F", "bond_dissociation_enthalpy_kj_per_mol": 430}
{"bond": "C-F", "radicals_formed": "OC1CC([C](F)F)C1 + [F]", "bond_dissociation_enthalpy_kj_per_mol": 533}
{"bond": "O-H", "radicals_formed": "[O]C1CC(C(F)(F)F)C1 + [H]", "bond_dissociation_enthalpy_kj_per_mol": 439}
{"bond": "C-H", "radicals_formed": "O[C]1CC(C(F)(F)F)C1 + [H]", "bond_dissociation_enthalpy_kj_per_mol": 402}
{"bond": "C-H", "radicals_formed": "OC1[CH]C(C(F)(F)F)C1 + [H]", "bond_dissociation_enthalpy_kj_per_mol": 427}
{"bond": "C-H", "radicals_formed": "OC1C[C](C(F)(F)F)C1 + [H]", "bond_dissociation_enthalpy_kj_per_mol": 429}

**OC1CC2NCC2O1**

{"bond": "C-O", "radicals_formed": "[OH] + [CH]1CC2NCC2O1", "bond_dissociation_enthalpy_kj_per_mol": 415}
{"bond": "O-H", "radicals_formed": "[O]C1CC2NCC2O1 + [H]", "bond_dissociation_enthalpy_kj_per_mol": 441}
{"bond": "C-H", "radicals_formed": "O[C]1CC2NCC2O1 + [H]", "bond_dissociation_enthalpy_kj_per_mol": 402}
{"bond": "C-H", "radicals_formed": "OC1[CH]C2NCC2O1 + [H]", "bond_dissociation_enthalpy_kj_per_mol": 421}
{"bond": "C-H", "radicals_formed": "OC1C[C]2NCC2O1 + [H]", "bond_dissociation_enthalpy_kj_per_mol": 409}
{"bond": "N-H", "radicals_formed": "OC1CC2[N]CC2O1 + [H]", "bond_dissociation_enthalpy_kj_per_mol": 399}
{"bond": "C-H", "radicals_formed": "OC1CC2N[CH]C2O1 + [H]", "bond_dissociation_enthalpy_kj_per_mol": 398}
{"bond": "C-H", "radicals_formed": "OC1CC2NC[C]2O1 + [H]", "bond_dissociation_enthalpy_kj_per_mol": 419}